**Deprotonation enthalpies of O=C(O)Cc1cccs1, computed (isolated molecules, 298.15 K, ±2 kJ/mol)**

ion formed: atom, deprotonation enthalpy (kJ/mol)
- O=C([O-])Cc1cccs1: O, 1413.3
- O=C(O)[CH-]c1cccs1: C, 1454.1